**Calculated conformers of O=C(O)c1cccnc1/C=N/O (gas phase, atoms numbered as in the SMILES, hydrogens last, ±0.1 kcal/mol)**

conformer: shape | relative energy (kcal/mol)
- 1: O1-C2-O3-H13 176°; O1-C2-C4-C5 13°; N8-C9-C10-N11 165°; C10-N11-O12-H18 -180°; hydrogen bond O3-H···N11 1.66 Å | 0.00
- 2: O1-C2-O3-H13 5°; O1-C2-C4-C5 49°; N8-C9-C10-N11 -150°; C10-N11-O12-H18 -177° | 0.46
- 3: O1-C2-O3-H13 1°; O1-C2-C4-C5 -167°; N8-C9-C10-N11 25°; C10-N11-O12-H18 -179° | 1.10
- 4: O1-C2-O3-H13 1°; O1-C2-C4-C5 19°; N8-C9-C10-N11 29°; C10-N11-O12-H18 -180° | 1.89